# Reaction enthalpies from bond strengths, calculated (gas phase, 298.15 K, bond dissociation enthalpies in kJ/mol, ±2 kJ/mol)

C#CCCC(=O)NCN + bromine, BrBr -> NCNC(=O)CBr + C#CCBr; broken C-C in C#CCCC(=O)NCN 314, Br-Br in bromine, BrBr 192; formed C-Br in NCNC(=O)CBr 278, C-Br in C#CCBr 237; ΔH 506 - 515 = -9 kJ/mol

C#CCNC(=O)CBr + hydrogen peroxide, OO -> O=C(CBr)NO + hydroxymethylacetylene, C#CCO; broken N-C in C#CCNC(=O)CBr 354, O-O in hydrogen peroxide, OO 210; formed N-O in O=C(CBr)NO 299, C-O in hydroxymethylacetylene, C#CCO 337; ΔH 564 - 636 = -72 kJ/mol

C#CCNC(=O)CC#N + water, O -> C#CCNO + N#CCC=O; broken N-C in C#CCNC(=O)CC#N 419, O-H in water, O 496; formed N-O in C#CCNO 265, C-H in N#CCC=O 380; ΔH 915 - 645 = 270 kJ/mol